Distorted molecules: calculated positions (Å), displacements from the relaxed shape (Å), forces (eV/Å, ±0.009) and work on the way back, half of force times distance (eV); atoms in the order of the SMILES, hydrogens last

NC(=O)C=C=CCF:

atom x y z dx dy dz Fx Fy Fz work
N1 -1.075 -0.977 -1.718 0.001 0.001 -0.018 -0.661 -0.593 0.563 0.006
C2 -1.668 -1.347 -0.551 0.012 -0.016 -0.013 -0.316 0.041 0.159 0.003
O3 -2.750 -1.926 -0.521 -0.009 -0.004 -0.032 0.925 0.381 0.223 0.008
C4 -0.928 -0.971 0.727 0.028 -0.005 0.008 0.354 0.277 -0.074 -0.004
C5 0.244 -0.334 0.751 0.047 0.014 0.016 -3.229 -1.615 -0.160 0.088
C6 1.338 0.325 0.668 -0.002 0.037 -0.034 2.453 -2.634 0.252 0.055
C7 1.423 1.733 0.667 0.000 -0.048 -0.042 0.284 4.370 2.037 0.148
F8 1.987 2.189 -0.508 0.004 -0.027 -0.021 0.094 0.069 -0.248 -0.002
H9 -1.580 -1.154 -2.558 -0.016 0.003 -0.002 -0.131 -0.027 -0.291 -0.001
H10 -0.271 -0.411 -1.731 -0.028 0.009 -0.024 0.799 0.528 -0.023 0.009
H11 -1.480 -1.237 1.638 -0.025 0.022 0.006 0.430 0.124 -0.403 0.005
H12 2.291 -0.270 0.685 0.023 -0.001 0.018 -0.853 0.692 -0.137 0.011
H13 0.450 2.260 0.829 0.015 0.033 0.027 0.533 -0.688 -0.490 0.014
H14 2.065 2.155 1.539 -0.002 0.019 0.027 -0.678 -0.926 -1.407 0.027

Sum of the work: 0.368 eV. Energy above the relaxed shape: 0.362 eV

C#C[C@@H]1C[C@H]1CF:

atom x y z dx dy dz Fx Fy Fz work
C1 -2.195 0.112 -2.150 0.000 0.000 0.000 4.568 0.276 7.086 0.000
C2 -1.479 0.153 -1.035 0.065 0.004 0.101 -7.800 -0.501 -11.905 0.856
C3 -0.753 0.205 0.062 0.000 0.000 0.000 2.666 0.159 4.367 0.000
C4 0.348 1.235 0.165 0.000 0.000 0.000 0.290 0.032 0.109 0.000
C5 0.697 -0.213 0.006 0.000 0.000 0.000 0.308 0.073 0.143 0.000
C6 1.270 -0.927 1.181 0.000 0.000 0.000 -0.014 -0.008 0.026 0.000
F7 0.945 -2.276 1.140 0.000 0.000 0.000 -0.002 0.022 -0.006 0.000
H8 -2.777 0.075 -3.037 0.000 0.000 0.000 -0.033 -0.011 -0.046 0.000
H9 -1.277 -0.035 0.976 0.000 0.000 0.000 0.102 -0.002 0.228 0.000
H10 0.506 1.691 1.131 0.000 0.000 0.000 -0.002 -0.008 0.026 0.000
H11 0.491 1.885 -0.684 0.000 0.000 0.000 -0.047 -0.019 -0.009 0.000
H12 1.060 -0.527 -0.962 0.000 0.000 0.000 -0.051 -0.007 -0.008 0.000
H13 0.870 -0.519 2.111 0.000 0.000 0.000 0.009 -0.005 -0.003 0.000
H14 2.358 -0.856 1.197 0.000 0.000 0.000 0.006 -0.001 -0.006 0.000

Sum of the work: 0.856 eV. Energy above the relaxed shape: 0.884 eV

O=C(O)CBOC(F)(F)F:

atom x y z dx dy dz Fx Fy Fz work
O1 2.570 -0.415 0.430 -0.041 0.075 -0.028 5.490 -4.247 -1.874 0.246
C2 1.733 0.118 0.983 0.047 0.005 0.050 -5.123 4.442 -0.194 0.114
O3 1.197 -0.077 2.175 0.005 0.077 0.015 1.687 -3.979 2.296 0.132
C4 0.957 1.177 0.250 0.037 -0.029 -0.008 -1.822 -0.196 0.455 0.033
B5 -0.355 0.669 -0.509 0.015 -0.046 -0.030 0.092 0.314 0.565 0.015
O6 -0.661 -0.685 -0.551 0.002 -0.064 -0.119 4.232 2.907 2.457 0.235
C7 -1.721 -1.140 -1.030 0.043 -0.027 0.022 -4.200 0.294 -3.519 0.133
F8 -2.875 -0.644 -0.520 0.004 -0.063 0.041 0.695 0.055 0.095 -0.002
F9 -1.734 -2.403 -0.869 0.072 0.014 -0.004 -0.448 -2.563 0.017 0.034
F10 -1.802 -0.862 -2.391 -0.064 0.011 -0.033 -0.015 -0.379 1.041 0.019
H11 1.650 -0.981 2.522 -0.057 -0.085 0.018 -1.466 3.025 -0.867 0.095
H12 1.511 1.650 -0.527 -0.056 -0.039 -0.051 0.884 0.309 -0.465 0.019
H13 0.669 1.950 0.958 0.046 -0.018 -0.023 -0.304 0.266 -0.096 0.008
H14 -1.120 1.436 -1.028 -0.034 -0.019 0.040 0.299 -0.247 0.089 0.001

Sum of the work: 1.081 eV. Energy above the relaxed shape: 1.065 eV

CC(=O)Nc1cc(C(=O)O)on1:

atom x y z dx dy dz Fx Fy Fz work
C1 -0.294 3.643 -0.261 -0.042 -0.016 0.029 2.789 -0.086 -1.857 0.085
C2 -0.458 2.173 -0.377 -0.022 0.005 0.017 1.162 -0.883 0.662 0.009
O3 -1.335 1.674 -1.024 0.005 0.014 -0.002 -0.625 -0.504 -0.301 0.005
N4 0.518 1.398 0.306 0.023 -0.026 0.012 -2.560 0.897 -1.656 0.051
C5 0.510 0.040 0.382 -0.004 -0.003 0.020 0.264 -0.386 -0.486 0.005
C6 -0.348 -0.896 -0.224 0.004 0.013 0.013 -0.496 -1.134 -0.117 0.009
C7 0.165 -2.108 0.185 -0.008 -0.023 -0.004 0.020 2.204 -0.015 0.025
C8 -0.300 -3.466 -0.118 -0.032 -0.002 -0.034 5.327 0.865 4.228 0.158
O9 -1.216 -3.706 -0.745 0.000 0.016 0.031 -4.967 -1.434 -3.620 0.068
O10 0.503 -4.369 0.524 0.000 0.009 0.003 -0.615 -0.655 -0.615 0.004
O11 1.237 -1.850 0.966 -0.012 0.036 -0.003 0.218 -2.850 -0.179 0.052
N12 1.485 -0.555 1.034 0.024 -0.032 -0.041 -0.141 1.556 0.436 0.036
H13 -1.015 4.076 0.314 0.045 0.013 -0.004 -2.073 0.983 1.549 0.043
H14 -0.330 4.088 -1.269 0.009 0.003 0.017 -0.191 -0.313 0.389 -0.002
H15 0.686 3.916 0.140 -0.015 -0.030 -0.009 -0.125 -0.051 0.118 -0.001
H16 1.210 1.870 0.785 -0.018 -0.024 -0.011 1.502 0.902 1.088 0.030
H17 -1.215 -0.760 -0.851 -0.011 -0.021 0.014 0.207 0.183 0.142 0.002
H18 0.149 -5.256 0.291 0.010 -0.017 0.009 0.307 0.707 0.231 0.003

Sum of the work: 0.583 eV. Energy above the relaxed shape: 0.558 eV

CC(=O)OCN(C=O)CBr:

atom x y z dx dy dz Fx Fy Fz work
C1 -2.490 1.360 0.056 0.041 0.114 -0.107 -5.072 -6.717 12.413 1.151
C2 -1.418 0.428 0.744 -0.040 -0.058 0.011 3.995 3.090 3.029 0.153
O3 -0.654 0.749 1.841 0.074 -0.047 0.144 -4.803 -2.143 -6.107 0.567
O4 -1.178 -0.621 -0.064 -0.060 0.004 -0.065 1.516 -1.466 1.350 0.092
C5 0.051 -1.445 0.362 -0.024 -0.125 -0.003 0.426 10.663 5.637 0.680
N6 1.225 -0.610 -0.022 -0.036 0.044 0.054 -2.525 -3.192 -7.709 0.233
C7 2.027 0.044 0.668 -0.028 -0.001 -0.148 5.783 3.621 10.758 0.879
O8 3.109 0.732 0.561 0.094 0.041 0.083 -4.044 -2.391 -1.622 0.306
C9 1.551 -0.429 -1.513 0.027 0.089 -0.052 -1.622 -2.371 -0.051 0.126
Br10 0.655 1.132 -2.235 -0.030 0.054 0.036 0.101 -0.049 -0.015 0.003
H11 -3.408 0.544 -0.134 -0.069 -0.025 -0.032 2.242 2.351 0.197 0.110
H12 -2.283 1.826 -0.719 -0.091 0.091 0.029 2.375 4.400 -6.875 0.008
H13 -2.880 1.990 1.120 -0.015 0.000 0.243 1.059 -1.258 -3.716 0.459
H14 -0.008 -2.319 0.009 0.012 -0.035 0.134 -0.359 -6.374 -3.286 0.111
H15 0.059 -1.375 1.539 -0.067 0.063 0.094 -0.034 -0.478 -2.346 0.124
H16 1.702 -0.164 1.912 -0.021 -0.096 0.059 0.704 0.629 -3.055 0.128
H17 2.632 -0.291 -1.697 0.048 0.080 -0.072 -0.718 -0.147 0.511 0.042
H18 1.111 -1.361 -2.062 -0.013 -0.002 -0.047 0.976 1.834 0.888 0.029

Sum of the work: 5.201 eV. Energy above the relaxed shape: 5.402 eV

O[C@@H]([C@H](O)CCc1ccccc1)[C@@H]1CO1:

atom x y z dx dy dz Fx Fy Fz work
O1 -0.314 -2.336 2.466 -0.074 0.035 -0.018 3.410 -3.251 2.630 0.207
C2 -0.908 -1.650 1.562 0.022 -0.102 0.011 -4.157 6.462 -3.193 0.393
C3 0.086 -0.994 0.592 -0.037 -0.026 -0.027 1.187 -0.506 3.194 0.059
O4 0.799 -2.010 -0.005 -0.063 0.010 -0.020 1.567 -1.727 -0.275 0.055
C5 1.010 0.017 1.338 -0.024 0.002 -0.002 0.780 -0.568 -0.666 0.009
C6 2.164 0.666 0.355 0.070 0.041 -0.066 -3.134 -2.496 1.424 0.208
C7 1.478 1.380 -0.730 -0.011 -0.037 -0.023 -0.097 3.634 1.606 0.085
C8 0.995 2.764 -0.519 -0.066 0.035 -0.016 1.824 -2.291 1.918 0.116
C9 0.437 3.411 -1.554 -0.019 -0.040 -0.027 -1.235 2.366 0.607 0.044
C10 0.235 2.785 -2.802 -0.033 -0.080 -0.028 -2.273 8.032 0.562 0.292
C11 0.642 1.617 -2.974 -0.047 0.059 0.015 2.156 -8.303 -3.767 0.324
C12 1.278 0.909 -1.955 -0.018 0.069 0.007 1.032 -5.387 -1.749 0.201
C13 -2.035 -2.338 0.782 -0.088 0.026 -0.028 3.752 -1.739 -0.408 0.182
C14 -3.333 -1.804 0.517 -0.022 0.072 -0.117 0.327 0.259 2.946 0.167
O15 -3.009 -2.813 1.639 0.002 0.036 -0.004 -1.401 -0.101 -0.774 0.002
H16 -0.921 -2.825 2.990 -0.018 0.042 0.018 -0.778 -0.574 0.606 0.000
H17 -1.429 -0.748 2.069 0.015 -0.013 -0.006 0.267 -0.798 -0.647 -0.009
H18 -0.455 -0.512 -0.141 -0.067 -0.055 0.058 -1.125 1.119 -1.703 0.042
H19 1.163 -2.599 0.701 0.034 0.006 -0.032 -0.509 0.839 -0.818 -0.007
H20 0.376 0.775 1.781 -0.041 -0.036 0.015 -0.054 0.459 -0.069 0.008
H21 1.496 -0.505 2.201 -0.022 -0.005 0.028 -0.189 0.297 -0.767 0.009
H22 2.655 -0.226 -0.002 -0.057 -0.051 -0.016 0.612 0.097 -0.196 0.018
H23 2.724 1.230 1.044 -0.019 -0.041 0.030 1.064 0.953 0.236 0.026
H24 1.204 3.212 0.502 -0.006 0.021 0.036 -0.504 -0.336 -1.483 0.029
H25 0.092 4.453 -1.322 -0.044 -0.016 0.031 0.295 -1.013 -0.760 0.010
H26 -0.141 3.399 -3.620 0.058 -0.025 -0.048 -0.189 -0.247 0.236 0.008
H27 0.558 1.079 -4.005 0.007 -0.017 -0.048 0.084 1.081 1.974 0.056
H28 1.624 -0.261 -2.170 0.006 -0.081 -0.042 -0.854 3.225 0.465 0.143
H29 -1.548 -3.096 0.089 0.006 0.003 -0.028 -1.045 0.710 0.525 0.009
H30 -3.938 -2.215 -0.235 -0.031 0.033 -0.047 -0.676 -0.259 -0.824 -0.026
H31 -3.592 -0.901 1.068 -0.017 -0.004 0.056 -0.143 0.064 -0.831 0.022

Sum of the work: 2.682 eV. Energy above the relaxed shape: 2.645 eV